# Bonds broken and formed, computed (isolated molecules, 298.15 K, bond dissociation enthalpies in kJ/mol, machine-learned potential, ±2 kJ/mol)

CC(=O)OCNCC(C)(C)C + hydrogen bromide, Br → CC(=O)OCNCBr + isobutane, CC(C)C; broken C-C in CC(=O)OCNCC(C)(C)C 337.2, Br-H in hydrogen bromide, Br 364.7; formed C-Br in CC(=O)OCNCBr 282.8, C-H in isobutane, CC(C)C 404.9; ΔH 701.9 - 687.7 = 14.2 kJ/mol

N#CCC1CC1C(F)F + bromine, BrBr → hydrogen bromide, Br + N#CCC1CC1(Br)C(F)F; broken H-C in N#CCC1CC1C(F)F 461.4, Br-Br in bromine, BrBr 192.5; formed H-Br in hydrogen bromide, Br 364.7, C-Br in N#CCC1CC1(Br)C(F)F 319.6; ΔH 653.9 - 684.3 = -30.4 kJ/mol

OCC(Cl)Br + hydrogen chloride, Cl → ClCC(Cl)Br + water, O; broken C-O in OCC(Cl)Br 394.9, Cl-H in hydrogen chloride, Cl 431.1; formed C-Cl in ClCC(Cl)Br 340.3, O-H in water, O 496.4; ΔH 826.0 - 836.7 = -10.7 kJ/mol

C=CC(OC=CCC(=O)O)c1cccs1 + hydrogen bromide, Br → C=CC(OC=CBr)c1cccs1 + acetic acid, CC(=O)O; broken C-C in C=CC(OC=CCC(=O)O)c1cccs1 409.3, Br-H in hydrogen bromide, Br 364.7; formed C-Br in C=CC(OC=CBr)c1cccs1 334.6, C-H in acetic acid, CC(=O)O 412.6; ΔH 774.0 - 747.2 = 26.8 kJ/mol